**Enthalpies of isomers, calculated (gas phase, 298.15 K)**

**C5H4N4O4 (±0.02 eV)**

| isomer | ΔH relative to the lowest isomer listed (eV) |
| --- | --- |
| NC(=O)c1cnc(O)nc1[N+](=O)[O-] | 1.962 |
| NC(=O)Oc1nncnc1C(=O)O | 0.000 |
| CC(=O)n1nc([N+](=O)[O-])nc1C=O | 3.559 |

**C9H17BO2 (±0.02 eV)**

| isomer | ΔH relative to the lowest isomer listed (eV) |
| --- | --- |
| OB(O)[C@H]1CCC[C@H]2CCC[C@@H]21 | 0.001 |
| OB(O)[C@]12CCCC[C@H]1CCC2 | 0.038 |
| OB(O)[C@H]1CC[C@@H]2CCC[C@H]2C1 | 0.000 |

**C6H5BF3NO2 (±0.02 eV)**

| isomer | ΔH relative to the lowest isomer listed (eV) |
| --- | --- |
| OB(OC(F)(F)F)c1ccccn1 | 0.000 |
| OB(OC(F)(F)F)c1cccnc1 | 0.119 |

**C7H13NO2 (±0.009 eV)**

| isomer | ΔH relative to the lowest isomer listed (eV) |
| --- | --- |
| CC(C)[C@H]1NC(=O)[C@H]1CO | 0.083 |
| CC(C)[C@H]1NC(=O)[C@@H]1CO | 0.000 |

**C11H19NOS2 (±0.03 eV)**

| isomer | ΔH relative to the lowest isomer listed (eV) |
| --- | --- |
| CC(=O)N[C@H]1CCC[C@H]2CCCS[C@H]2S1 | 0.134 |
| C[C@]1(/C=C/[C@@H]2CCNC2)S[C@@H]1SCCO | 2.212 |
| C[C@]1(C(=O)[C@H]2CCCCCS2)CNCS1 | 0.825 |
| CC(=O)N[C@H]1CCSC[C@@H]2CCSC[C@H]21 | 0.000 |
| CO/N=C(\C)[C@]12CCCC[C@@]1(S)CSC2 | 2.216 |
| CS[C@H]1CCCC[C@@H]1C(=O)NC1CSC1 | 0.580 |

**C10H12O2 (±0.01 eV)**

| isomer | ΔH relative to the lowest isomer listed (eV) |
| --- | --- |
| C=C/C=C/C=C/C=C\CC(=O)O | 0.046 |
| C=C/C=C/C=C\C=C\CC(=O)O | 0.065 |
| C=C/C=C/C=C\C=C/CC(=O)O | 0.112 |
| C=C/C=C/C=C/C=C/CC(=O)O | 0.000 |

**C14H21FN2O4S (±0.014 eV)**

| isomer | ΔH relative to the lowest isomer listed (eV) |
| --- | --- |
| C[C@]1(O)C[C@H]2[C@H]3NCS[C@@H]3[C@@]2(F)CC[C@@]1(C=O)[C@H](N)C(=O)O | 1.116 |
| C[C@]1(O)C[C@H]2[C@@H]3NCS[C@@H]3[C@@]2(F)CC[C@@]1(C=O)[C@@H](N)C(=O)O | 0.000 |
| C[C@]1(O)C[C@@H]2[C@H]3NCS[C@H]3[C@@]2(F)CC[C@@]1(C=O)[C@H](N)C(=O)O | 0.031 |
| C[C@]1(O)C[C@H]2[C@@H]3NCS[C@@H]3[C@@]2(F)CC[C@@]1(C=O)[C@H](N)C(=O)O | 0.068 |

**C11H15NO (±0.02 eV)**

| isomer | ΔH relative to the lowest isomer listed (eV) |
| --- | --- |
| COc1ccc(CN)c2c1CCC2 | 0.148 |
| CNc1ccc2c(c1)OCC[C@H]2C | 0.000 |
| c1ccc(CO[C@H]2CCCN2)cc1 | 0.383 |
| C(=N\c1ccoc1)/C1CCCCC1 | 0.907 |
| Cc1cccc(C(C)C)c1/C=N/O | 1.229 |